## Electron affinities of radicals (calculated, gas phase, 298.15 K, from a machine-learned potential, ±2 kJ/mol)

radical                                 anion                                    electron affinity (kJ/mol)
[O]CC1CCCC1c1ccccc1                     [O-]CC1CCCC1c1ccccc1                     206.7
C[N]c1ccc(NC)c(C(N=Cc2ncncc2C=O)=NO)c1  C[N-]c1ccc(NC)c(C(N=Cc2ncncc2C=O)=NO)c1  214.5
C[N]c1ccc(NC)cc1C(N=Cc1ncncc1C=O)=NO    C[N-]c1ccc(NC)cc1C(N=Cc1ncncc1C=O)=NO    165.9
CNc1ccc(NC)c(C(N=Cc2ncncc2C=O)=N[O])c1  CNc1ccc(NC)c(C(N=Cc2ncncc2C=O)=N[O-])c1  283.7
[CH2]C(=O)c1cccc(C(=O)OCS(C)(=O)=O)c1   [CH2-]C(=O)c1cccc(C(=O)OCS(C)(=O)=O)c1   240.7
CC(=O)c1cccc(C(=O)O[CH]S(C)(=O)=O)c1    CC(=O)c1cccc(C(=O)O[CH-]S(C)(=O)=O)c1    238.5
[CH2]S(=O)(=O)COC(=O)c1cccc(C(C)=O)c1   [CH2-]S(=O)(=O)COC(=O)c1cccc(C(C)=O)c1   257.9
[CH2]C(=O)C=CP                          [CH2-]C(=O)C=CP                          215.6
CC(C)CN(C)C(=O)[CH]F                    CC(C)CN(C)C(=O)[CH-]F                    144.1
[O]S(=O)(=O)Cc1ccccc1                   O=S(=O)([O-])Cc1ccccc1                   446.0
O=S(=O)(O)[CH]c1ccccc1                  O=S(=O)(O)[CH-]c1ccccc1                  231.3
[NH]C1CCC(=O)C(CO)C1                    [NH-]C1CCC(=O)C(CO)C1                    142.1
NC1C[CH]C(=O)C(CO)C1                    NC1C[CH-]C(=O)C(CO)C1                    213.3
NC1CCC(=O)[C](CO)C1                     NC1CCC(=O)[C-](CO)C1                     201.3
NC1CCC(=O)C(C[O])C1                     NC1CCC(=O)C(C[O-])C1                     232.8
N=C(CC[O])CC(F)F                        N=C(CC[O-])CC(F)F                        253.7
C=CCC(=N[O])OC(F)(F)F                   C=CCC(=N[O-])OC(F)(F)F                   217.3
[CH2]C(=O)C(F)Cl                        [CH2-]C(=O)C(F)Cl                        233.8
CC(=O)[C](F)Cl                          CC(=O)[C-](F)Cl                          185.8